# Tautomeric equilibria, computed (isolated molecules, 298.15 K, machine-learned potential, ±0.4 kcal/mol)

tautomer A: tautomer B, ΔH (A to B) (kcal/mol), ΔG (A to B) (kcal/mol)
COC(=O)COCN: COC(O)=COCN, 24.1, 24.4